Tautomeric equilibria (computed, gas phase, 298.15 K, machine-learned potential, ±0.5 kcal/mol):

{"tautomer_a": "CN(C)CNC(=O)CCN", "tautomer_b": "CN(C)CN=C(O)CCN", "delta_h_a_to_b_kcal_per_mol": 11.5, "delta_g_a_to_b_kcal_per_mol": 11.8, "b_at_equilibrium": "<1"}
{"tautomer_a": "CN(C)CNC(=O)CCN", "tautomer_b": "CN(C)CNC(O)=CCN", "delta_h_a_to_b_kcal_per_mol": 21.9, "delta_g_a_to_b_kcal_per_mol": 21.8, "b_at_equilibrium": "<1"}
{"tautomer_a": "CN(C)CNC(=O)CCO", "tautomer_b": "CN(C)CN=C(O)CCO", "delta_h_a_to_b_kcal_per_mol": 8.7, "delta_g_a_to_b_kcal_per_mol": 9.7, "b_at_equilibrium": "<1"}
{"tautomer_a": "CN(C)CNC(=O)CCO", "tautomer_b": "CN(C)CNC(O)=CCO", "delta_h_a_to_b_kcal_per_mol": 23.7, "delta_g_a_to_b_kcal_per_mol": 23.7, "b_at_equilibrium": "<1"}